Vibrations (computed, isolated molecules, harmonic)

N#C[C@@H]1CCC[C@@]2(C(F)F)CCCCCC[C@H]12, C14H21F2N

Frequencies (harmonic, cm-1): 67, 81, 91, 107, 133, 167, 179, 189, 225, 248, 280, 289, 310, 323, 348, 354, 382, 410, 440, 445, 472, 504, 550, 566, 609, 639, 685, 738, 754, 778, 807, 835, 860, 870, 889, 914, 915, 949, 973, 988, 1025, 1045, 1050, 1068, 1087, 1092, 1112, 1123, 1134, 1142, 1152, 1172, 1174, 1189, 1206, 1222, 1274, 1276, 1282, 1289, 1311, 1316, 1328, 1353, 1356, 1372, 1376, 1380, 1390, 1390, 1394, 1400, 1407, 1408, 1415, 1421, 1442, 1488, 1490, 1492, 1494, 1499, 1500, 1512, 1518, 1521, 2284, 3004, 3025, 3027, 3032, 3033, 3037, 3039, 3044, 3045, 3056, 3059, 3063, 3069, 3072, 3080, 3088, 3097, 3101, 3102, 3126, 3154
Zero-point energy: 9.118 eV
Entropy at 298.15 K (vibrations below 60 cm^-1 counted as 60): 511.8 J/(mol K)
Rotational constants (GHz): 0.608, 0.422, 0.379

N#C[C@@H]1CCC[C@]2(C(F)F)CCCCCC[C@@H]12, C14H21F2N

Frequencies (harmonic, cm-1): 62, 78, 84, 108, 145, 164, 196, 209, 231, 258, 269, 289, 298, 327, 344, 366, 388, 395, 416, 462, 484, 514, 533, 549, 570, 573, 657, 745, 766, 810, 828, 841, 881, 890, 895, 910, 927, 963, 992, 1009, 1027, 1042, 1062, 1074, 1078, 1099, 1126, 1129, 1131, 1135, 1142, 1151, 1175, 1186, 1215, 1235, 1252, 1275, 1288, 1302, 1312, 1318, 1332, 1343, 1362, 1371, 1374, 1384, 1385, 1391, 1397, 1399, 1401, 1409, 1414, 1419, 1434, 1488, 1491, 1494, 1498, 1502, 1506, 1509, 1511, 1529, 2285, 3012, 3024, 3024, 3029, 3031, 3035, 3042, 3051, 3053, 3055, 3065, 3067, 3074, 3077, 3080, 3085, 3092, 3093, 3094, 3099, 3108
Zero-point energy: 9.119 eV
Entropy at 298.15 K (vibrations below 60 cm^-1 counted as 60): 512.5 J/(mol K)
Rotational constants (GHz): 0.517, 0.484, 0.340

N#C[C@@H]1CCC[C@@H]2CC[C@@H]2C1, C10H15N

Frequencies (harmonic, cm-1): 67, 123, 135, 162, 227, 280, 292, 320, 358, 392, 481, 514, 536, 552, 644, 743, 804, 828, 864, 879, 915, 925, 955, 962, 1003, 1018, 1032, 1049, 1080, 1092, 1123, 1135, 1173, 1212, 1216, 1228, 1255, 1263, 1269, 1276, 1295, 1307, 1320, 1339, 1358, 1364, 1386, 1396, 1402, 1414, 1484, 1489, 1492, 1495, 1504, 1511, 2286, 3018, 3022, 3026, 3031, 3037, 3040, 3050, 3057, 3065, 3069, 3077, 3078, 3086, 3112, 3127
Zero-point energy: 6.330 eV
Entropy at 298.15 K (vibrations below 60 cm^-1 counted as 60): 408.6 J/(mol K)
Rotational constants (GHz): 1.878, 0.795, 0.606

N#C[C@@H]1CCC[C@@H]2CC[C@H]2C1, C10H15N

Frequencies (harmonic, cm-1): 78, 96, 149, 178, 238, 266, 308, 326, 345, 404, 454, 498, 580, 606, 680, 734, 773, 817, 845, 881, 892, 935, 940, 950, 959, 1031, 1051, 1069, 1076, 1098, 1121, 1163, 1170, 1191, 1216, 1237, 1245, 1257, 1265, 1269, 1296, 1305, 1317, 1344, 1360, 1372, 1380, 1395, 1408, 1422, 1486, 1488, 1494, 1498, 1509, 1511, 2285, 3017, 3026, 3028, 3038, 3040, 3046, 3055, 3056, 3058, 3068, 3078, 3089, 3091, 3116, 3128
Zero-point energy: 6.335 eV
Entropy at 298.15 K (vibrations below 60 cm^-1 counted as 60): 406.3 J/(mol K)
Rotational constants (GHz): 1.735, 0.897, 0.729